# Torsional energies (computed, gas phase, the rest relaxed at each angle, atoms numbered as in the SMILES, hydrogens last, ±0.4 kJ/mol)

## CC(=O)C1=CC(=O)OC1=O

{"c1_c2_c4_c5_angle_degrees": 0, "torsional_energy_kj_per_mol": 13.8}
{"c1_c2_c4_c5_angle_degrees": 30, "torsional_energy_kj_per_mol": 13.9}
{"c1_c2_c4_c5_angle_degrees": 60, "torsional_energy_kj_per_mol": 15.5}
{"c1_c2_c4_c5_angle_degrees": 90, "torsional_energy_kj_per_mol": 15.8}
{"c1_c2_c4_c5_angle_degrees": 120, "torsional_energy_kj_per_mol": 8.3}
{"c1_c2_c4_c5_angle_degrees": 150, "torsional_energy_kj_per_mol": 2.0}
{"c1_c2_c4_c5_angle_degrees": 180, "torsional_energy_kj_per_mol": 0.0}
{"c1_c2_c4_c5_angle_degrees": 210, "torsional_energy_kj_per_mol": 2.0}
{"c1_c2_c4_c5_angle_degrees": 240, "torsional_energy_kj_per_mol": 8.3}
{"c1_c2_c4_c5_angle_degrees": 270, "torsional_energy_kj_per_mol": 15.8}
{"c1_c2_c4_c5_angle_degrees": 300, "torsional_energy_kj_per_mol": 15.5}
{"c1_c2_c4_c5_angle_degrees": 330, "torsional_energy_kj_per_mol": 13.9}

## C#CC[C@@](C)(N)C#N

{"c2_c3_c4_c5_angle_degrees": 0, "torsional_energy_kj_per_mol": 22.9}
{"c2_c3_c4_c5_angle_degrees": 30, "torsional_energy_kj_per_mol": 12.5}
{"c2_c3_c4_c5_angle_degrees": 60, "torsional_energy_kj_per_mol": 2.8}
{"c2_c3_c4_c5_angle_degrees": 90, "torsional_energy_kj_per_mol": 12.2}
{"c2_c3_c4_c5_angle_degrees": 120, "torsional_energy_kj_per_mol": 24.0}
{"c2_c3_c4_c5_angle_degrees": 150, "torsional_energy_kj_per_mol": 12.3}
{"c2_c3_c4_c5_angle_degrees": 180, "torsional_energy_kj_per_mol": 0.0}
{"c2_c3_c4_c5_angle_degrees": 210, "torsional_energy_kj_per_mol": 9.9}
{"c2_c3_c4_c5_angle_degrees": 240, "torsional_energy_kj_per_mol": 25.0}
{"c2_c3_c4_c5_angle_degrees": 270, "torsional_energy_kj_per_mol": 17.3}
{"c2_c3_c4_c5_angle_degrees": 300, "torsional_energy_kj_per_mol": 6.5}
{"c2_c3_c4_c5_angle_degrees": 330, "torsional_energy_kj_per_mol": 13.7}